Bonds broken and formed, calculated (isolated molecules, 298.15 K, bond dissociation enthalpies in kJ/mol, ±2 kJ/mol)

CNS(=O)(=O)CC(C)=O + CCl → CCS(=O)(=O)NC + CC(=O)Cl
Broken: C-C in CNS(=O)(=O)CC(C)=O 359.7, C-Cl in CCl 349.7
Formed: C-C in CCS(=O)(=O)NC 389.5, C-Cl in CC(=O)Cl 352.4
ΔH = 709.4 - 741.9 = -32.5 kJ/mol